**Calculated conformers (isolated molecules, atoms numbered as in the SMILES, hydrogens last, ±0.004 eV)**

CN[C@@]1([C@@H](C)c2noc(C(=O)NCC(F)F)c2C)CCCN1

conformer	shape	energy above the lowest (eV)
1	C1-N2-C3-C4 179°; N2-C3-C4-C5 66°; C3-C4-C6-N7 -78°; O8-C9-C10-O11 -179°; C9-C10-N12-C13 -179°	0.000
2	C1-N2-C3-C4 59°; N2-C3-C4-C5 49°; C3-C4-C6-N7 87°; O8-C9-C10-O11 180°; C9-C10-N12-C13 179°; hydrogen bond N22-H···N7 2.27 Å	0.042
3	C1-N2-C3-C4 -84°; N2-C3-C4-C5 178°; C3-C4-C6-N7 -83°; O8-C9-C10-O11 180°; C9-C10-N12-C13 178°; hydrogen bond N22-H···N7 2.23 Å	0.042
4	C1-N2-C3-C4 70°; N2-C3-C4-C5 60°; C3-C4-C6-N7 -87°; O8-C9-C10-O11 178°; C9-C10-N12-C13 -177°	0.048
5	C1-N2-C3-C4 89°; N2-C3-C4-C5 -62°; C3-C4-C6-N7 107°; O8-C9-C10-O11 -179°; C9-C10-N12-C13 -178°	0.125

CN[C@@]1([C@H](C)c2noc(C(=O)NCC(F)F)c2C)CCCN1

conformer	shape	energy above the lowest (eV)
1	C1-N2-C3-C4 -178°; N2-C3-C4-C5 -56°; C3-C4-C6-N7 75°; O8-C9-C10-O11 -178°; C9-C10-N12-C13 -178°	0.000
2	C1-N2-C3-C4 178°; N2-C3-C4-C5 54°; C3-C4-C6-N7 50°; O8-C9-C10-O11 180°; C9-C10-N12-C13 179°; hydrogen bond N2-H···N7 2.19 Å	0.006
3	C1-N2-C3-C4 178°; N2-C3-C4-C5 62°; C3-C4-C6-N7 -94°; O8-C9-C10-O11 -178°; C9-C10-N12-C13 -179°	0.029
4	C1-N2-C3-C4 -52°; N2-C3-C4-C5 -60°; C3-C4-C6-N7 71°; O8-C9-C10-O11 -180°; C9-C10-N12-C13 -175°; hydrogen bond N22-H···N7 2.20 Å	0.034
5	C1-N2-C3-C4 -60°; N2-C3-C4-C5 77°; C3-C4-C6-N7 88°; O8-C9-C10-O11 -179°; C9-C10-N12-C13 179°	0.089

CN[C@@]1([C@H](CCc2nnco2)C(=O)O)CCC[C@@H]1B(O)O

conformer	shape	energy above the lowest (eV)
1	C1-N2-C3-C4 90°; N2-C3-C4-C5 64°; C3-C4-C5-C6 173°; C4-C5-C6-C7 -66°; C5-C6-C7-N8 0°; hydrogen bond O14-H···O20 1.77 Å	0.000
2	C1-N2-C3-C4 -172°; N2-C3-C4-C5 68°; C3-C4-C5-C6 -75°; C4-C5-C6-C7 -177°; C5-C6-C7-N8 -3°; hydrogen bond N2-H···O13 2.21 Å; hydrogen bond O20-H···O13 2.28 Å	0.074
3	C1-N2-C3-C4 -99°; N2-C3-C4-C5 147°; C3-C4-C5-C6 167°; C4-C5-C6-C7 -68°; C5-C6-C7-N8 -52°	0.109
4	C1-N2-C3-C4 -169°; N2-C3-C4-C5 76°; C3-C4-C5-C6 170°; C4-C5-C6-C7 -54°; C5-C6-C7-N8 118°	0.209
5	C1-N2-C3-C4 74°; N2-C3-C4-C5 175°; C3-C4-C5-C6 147°; C4-C5-C6-C7 50°; C5-C6-C7-N8 -107°	0.294

CN[C@@]1([C@H](CCc2nnco2)C(=O)O)CCC[C@H]1B(O)O

conformer	shape	energy above the lowest (eV)
1	C1-N2-C3-C4 -61°; N2-C3-C4-C5 -63°; C3-C4-C5-C6 173°; C4-C5-C6-C7 -68°; C5-C6-C7-N8 -16°	0.000
2	C1-N2-C3-C4 -66°; N2-C3-C4-C5 -68°; C3-C4-C5-C6 82°; C4-C5-C6-C7 71°; C5-C6-C7-N8 -111°	0.146
3	C1-N2-C3-C4 -55°; N2-C3-C4-C5 -59°; C3-C4-C5-C6 173°; C4-C5-C6-C7 -177°; C5-C6-C7-N8 -114°	0.164
4	C1-N2-C3-C4 -76°; N2-C3-C4-C5 -68°; C3-C4-C5-C6 105°; C4-C5-C6-C7 -75°; C5-C6-C7-N8 123°; hydrogen bond N2-H···O20 2.25 Å	0.223
5	C1-N2-C3-C4 -156°; N2-C3-C4-C5 -61°; C3-C4-C5-C6 166°; C4-C5-C6-C7 68°; C5-C6-C7-N8 -107°	0.249

CNC1([C@@](CN)(OC)Sc2ncc(O)s2)CCCC1

conformer	shape	energy above the lowest (eV)
1	C1-N2-C3-C4 -172°; N2-C3-C4-C5 -55°; C3-C4-C5-N6 76°; C4-C5-N6-H26 -71°; C3-C4-O7-C8 -169°; hydrogen bond N6-H···N2 2.17 Å	0.000
2	C1-N2-C3-C4 -84°; N2-C3-C4-C5 -55°; C3-C4-C5-N6 73°; C4-C5-N6-H26 -52°; C3-C4-O7-C8 -180°; hydrogen bond N6-H···N2 2.14 Å	0.009
3	C1-N2-C3-C4 -171°; N2-C3-C4-C5 70°; C3-C4-C5-N6 -158°; C4-C5-N6-H26 71°; C3-C4-O7-C8 -167°; hydrogen bond N6-H···N11 2.19 Å	0.077
4	C1-N2-C3-C4 177°; N2-C3-C4-C5 60°; C3-C4-C5-N6 -59°; C4-C5-N6-H26 -174°; C3-C4-O7-C8 173°; hydrogen bond N2-H···N6 2.07 Å	0.094
5	C1-N2-C3-C4 83°; N2-C3-C4-C5 46°; C3-C4-C5-N6 -65°; C4-C5-N6-H26 -173°; C3-C4-O7-C8 65°; hydrogen bond N2-H···N6 2.09 Å	0.153

CN[C@@]1(C(F)(F)F)CCc2nnncc2[C@H]1N

conformer	shape	energy above the lowest (eV)
1	C1-N2-C3-C4 -66°; N2-C3-C4-F5 -51°; C15-C16-N17-H28 -177°	0.000
2	C1-N2-C3-C4 -63°; N2-C3-C4-F5 -168°; C15-C16-N17-H28 24°	0.053
3	C1-N2-C3-C4 -74°; N2-C3-C4-F5 75°; C15-C16-N17-H28 162°; hydrogen bond N17-H···N2 2.25 Å	0.122
4	C1-N2-C3-C4 34°; N2-C3-C4-F5 52°; C15-C16-N17-H28 -176°	0.127
5	C1-N2-C3-C4 57°; N2-C3-C4-F5 175°; C15-C16-N17-H28 41°; hydrogen bond N17-H···N2 2.26 Å	0.136